Reaction enthalpies from bond strengths, calculated (isolated molecules, 298.15 K, bond dissociation enthalpies in kcal/mol, ±0.5 kcal/mol):

C=Cc1cc(C(C)=O)n[nH]1 + Cl (hydrogen chloride) -> CC(=O)Cl (acetyl chloride) + C=Cc1ccn[nH]1
Broken: C-C in C=Cc1cc(C(C)=O)n[nH]1 104.4, Cl-H in Cl (hydrogen chloride) 103.0
Formed: C-Cl in CC(=O)Cl (acetyl chloride) 84.2, C-H in C=Cc1ccn[nH]1 117.5
ΔH = 207.4 - 201.7 = 5.7 kcal/mol